**Bond strengths (calculated, isolated molecules, 298.15 K, ±0.5 kcal/mol)**

**CC(N)(C#N)C#N**

{"bond": "C-C", "radicals_formed": "[CH3] + N#C[C](N)C#N", "bond_dissociation_enthalpy_kcal_per_mol": 67.6}
{"bond": "C-N", "radicals_formed": "C[C](C#N)C#N + [NH2]", "bond_dissociation_enthalpy_kcal_per_mol": 70.3}
{"bond": "C-C", "radicals_formed": "C[C](N)C#N + [C]#N", "bond_dissociation_enthalpy_kcal_per_mol": 94.7}
{"bond": "N-H", "radicals_formed": "CC([NH])(C#N)C#N + [H]", "bond_dissociation_enthalpy_kcal_per_mol": 104.9}
{"bond": "C-H", "radicals_formed": "[CH2]C(N)(C#N)C#N + [H]", "bond_dissociation_enthalpy_kcal_per_mol": 104.9}

**CC(N)(C#N)C(F)(F)F**

{"bond": "C-C", "radicals_formed": "[CH3] + N#C[C](N)C(F)(F)F", "bond_dissociation_enthalpy_kcal_per_mol": 76.0}
{"bond": "C-C", "radicals_formed": "C[C](N)C#N + F[C](F)F", "bond_dissociation_enthalpy_kcal_per_mol": 78.7}
{"bond": "C-N", "radicals_formed": "C[C](C#N)C(F)(F)F + [NH2]", "bond_dissociation_enthalpy_kcal_per_mol": 79.4}
{"bond": "C-H", "radicals_formed": "[CH2]C(N)(C#N)C(F)(F)F + [H]", "bond_dissociation_enthalpy_kcal_per_mol": 104.5}
{"bond": "N-H", "radicals_formed": "CC([NH])(C#N)C(F)(F)F + [H]", "bond_dissociation_enthalpy_kcal_per_mol": 104.7}
{"bond": "C-C", "radicals_formed": "C[C](N)C(F)(F)F + [C]#N", "bond_dissociation_enthalpy_kcal_per_mol": 105.8}
{"bond": "C-F", "radicals_formed": "CC(N)(C#N)[C](F)F + [F]", "bond_dissociation_enthalpy_kcal_per_mol": 126.8}

**CC(N)(C#N)C(N)=O**

{"bond": "C-C", "radicals_formed": "[CH3] + N#C[C](N)C(N)=O", "bond_dissociation_enthalpy_kcal_per_mol": 65.2}
{"bond": "C-C", "radicals_formed": "C[C](N)C#N + N[C]=O", "bond_dissociation_enthalpy_kcal_per_mol": 69.2}
{"bond": "C-N", "radicals_formed": "C[C](C#N)C(N)=O + [NH2]", "bond_dissociation_enthalpy_kcal_per_mol": 73.2}
{"bond": "C-C", "radicals_formed": "C[C](N)C(N)=O + [C]#N", "bond_dissociation_enthalpy_kcal_per_mol": 99.0}
{"bond": "C-N", "radicals_formed": "CC(N)([C]=O)C#N + [NH2]", "bond_dissociation_enthalpy_kcal_per_mol": 101.6}
{"bond": "N-H", "radicals_formed": "CC([NH])(C#N)C(N)=O + [H]", "bond_dissociation_enthalpy_kcal_per_mol": 101.9}
{"bond": "C-H", "radicals_formed": "[CH2]C(N)(C#N)C(N)=O + [H]", "bond_dissociation_enthalpy_kcal_per_mol": 103.7}
{"bond": "N-H", "radicals_formed": "CC(N)(C#N)C([NH])=O + [H]", "bond_dissociation_enthalpy_kcal_per_mol": 114.6}